Bond strengths (computed, gas phase, 298.15 K, ±0.5 kcal/mol)

O=P(O)(O)COC(F)(F)F

bond: radicals formed, bond dissociation enthalpy (kcal/mol)
C-P: O=[P](O)O + [CH2]OC(F)(F)F, 85.8
C-O: [CH2]P(=O)(O)O + [O]C(F)(F)F, 91.7
C-H: O=P(O)(O)[CH]OC(F)(F)F + [H] (hydrogen atom), 97.1
C-O: [O]CP(=O)(O)O + F[C](F)F, 101.6
O-H: [O]P(=O)(O)COC(F)(F)F + [H] (hydrogen atom), 116.5
O-P: O=[P](O)COC(F)(F)F + [OH] (hydroxyl radical), 121.8
C-F: O=P(O)(O)CO[C](F)F + [F] (fluorine atom), 128.2

O=P(O)(O)COc1ccccc1

C-O: [CH2]P(=O)(O)O + [O]c1ccccc1 (phenoxy radical), 61.5
C-P: O=[P](O)O + [CH2]Oc1ccccc1, 84.5
C-H: O=P(O)(O)[CH]Oc1ccccc1 + [H] (hydrogen atom), 93.7
C-O: [O]CP(=O)(O)O + [c]1ccccc1 (phenyl radical), 100.0
C-H: O=P(O)(O)COc1[c]cccc1 + [H] (hydrogen atom), 112.9
C-H: O=P(O)(O)COc1c[c]ccc1 + [H] (hydrogen atom), 112.9
C-H: O=P(O)(O)COc1cc[c]cc1 + [H] (hydrogen atom), 113.9
O-H: [O]P(=O)(O)COc1ccccc1 + [H] (hydrogen atom), 116.3
O-P: O=[P](O)COc1ccccc1 + [OH] (hydroxyl radical), 121.0

O=P(O)(O)CS

C-S: [CH2]P(=O)(O)O + [SH] (sulfanyl radical), 74.5
C-P: O=[P](O)O + [CH2]S, 85.5
S-H: O=P(O)(O)C[S] + [H] (hydrogen atom), 88.7
C-H: O=P(O)(O)[CH]S + [H] (hydrogen atom), 90.3
O-H: [O]P(=O)(O)CS + [H] (hydrogen atom), 116.1
O-P: O=[P](O)CS + [OH] (hydroxyl radical), 121.6

O=P(O)(O)C[SiH3]

C-Si: [CH2]P(=O)(O)O + [SiH3], 89.4
C-P: O=[P](O)O + [CH2][SiH3], 92.6
Si-H: O=P(O)(O)C[SiH2] + [H] (hydrogen atom), 92.8
C-H: O=P(O)(O)[CH][SiH3] + [H] (hydrogen atom), 100.4
O-H: [O]P(=O)(O)C[SiH3] + [H] (hydrogen atom), 114.6
O-P: O=[P](O)C[SiH3] + [OH] (hydroxyl radical), 120.7

O=P(O)(O)Cc1ccc(Cl)cc1

C-P: O=[P](O)O + [CH2]c1ccc(Cl)cc1, 80.4
C-H: O=P(O)(O)[CH]c1ccc(Cl)cc1 + [H] (hydrogen atom), 89.5
C-Cl: O=P(O)(O)Cc1cc[c]cc1 + [Cl] (chlorine atom), 97.1
C-C: [CH2]P(=O)(O)O + Clc1cc[c]cc1, 104.4
C-H: O=P(O)(O)Cc1[c]cc(Cl)cc1 + [H] (hydrogen atom), 113.1
C-H: O=P(O)(O)Cc1c[c]c(Cl)cc1 + [H] (hydrogen atom), 114.5
O-H: [O]P(=O)(O)Cc1ccc(Cl)cc1 + [H] (hydrogen atom), 115.4
O-P: O=[P](O)Cc1ccc(Cl)cc1 + [OH] (hydroxyl radical), 121.2

O=P(O)(O)Cc1ccc(F)cc1

C-P: O=[P](O)O + [CH2]c1ccc(F)cc1, 80.8
C-H: O=P(O)(O)[CH]c1ccc(F)cc1 + [H] (hydrogen atom), 89.7
C-C: [CH2]P(=O)(O)O + Fc1cc[c]cc1, 104.5
C-H: O=P(O)(O)Cc1[c]cc(F)cc1 + [H] (hydrogen atom), 113.2
C-H: O=P(O)(O)Cc1c[c]c(F)cc1 + [H] (hydrogen atom), 115.3
O-H: [O]P(=O)(O)Cc1ccc(F)cc1 + [H] (hydrogen atom), 115.3
O-P: O=[P](O)Cc1ccc(F)cc1 + [OH] (hydroxyl radical), 121.2
C-F: O=P(O)(O)Cc1cc[c]cc1 + [F] (fluorine atom), 126.6

O=P(O)(O)Cc1ccccc1

C-P: O=[P](O)O + [CH2]c1ccccc1 (benzyl radical), 80.8
C-H: O=P(O)(O)[CH]c1ccccc1 + [H] (hydrogen atom), 89.9
C-C: [CH2]P(=O)(O)O + [c]1ccccc1 (phenyl radical), 103.8
C-H: O=P(O)(O)Cc1c[c]ccc1 + [H] (hydrogen atom), 112.7
C-H: O=P(O)(O)Cc1[c]cccc1 + [H] (hydrogen atom), 112.9
C-H: O=P(O)(O)Cc1cc[c]cc1 + [H] (hydrogen atom), 112.9
O-H: [O]P(=O)(O)Cc1ccccc1 + [H] (hydrogen atom), 115.2
O-P: O=[P](O)Cc1ccccc1 + [OH] (hydroxyl radical), 121.2

O=P(O)(O)Cc1ccco1

C-P: O=[P](O)O + [CH2]c1ccco1, 76.3
C-H: O=P(O)(O)[CH]c1ccco1 + [H] (hydrogen atom), 83.5
C-C: [CH2]P(=O)(O)O + [c]1ccco1, 111.8
O-H: [O]P(=O)(O)Cc1ccco1 + [H] (hydrogen atom), 115.3
C-H: O=P(O)(O)Cc1c[c]co1 + [H] (hydrogen atom), 119.9
C-H: O=P(O)(O)Cc1cc[c]o1 + [H] (hydrogen atom), 120.0
C-H: O=P(O)(O)Cc1[c]cco1 + [H] (hydrogen atom), 120.6
O-P: O=[P](O)Cc1ccco1 + [OH] (hydroxyl radical), 121.5